Calculated reaction thermochemistry (gas phase, 298.15 K, machine-learned potential, ±1 kcal/mol)

reaction: type | heat of reaction (kcal/mol)
- CC(C)C1CN(Cc2ccccc2[N+](=O)[O-])CCO1 + O ⇌ CC(C)C1CN(Cc2ccccc2)CCO1 + O[N+](=O)[O-]: reverse of the nitration of the aromatic ring with nitric acid | 29.2
- CC(C)C1OCCN(Cc2ccccc2)C1Cl + Cl ⇌ CC(C)C1CN(Cc2ccccc2)CCO1 + ClCl: reverse of the chlorination of a saturated carbon | 31.4